Conformers, calculated (isolated molecules, atoms numbered as in the SMILES, hydrogens last, ±0.004 eV)

**CC#CCC(=O)[C@H](O)C(C)=O**

conformer: shape | ΔE (eV)
1: C3-C4-C5-O6 -118°; C4-C5-C7-O8 32°; C5-C7-O8-H18 -126°; C5-C7-C9-C10 -50°; hydrogen bond O8-H···O11 1.97 Å | 0.000
2: C3-C4-C5-O6 -115°; C4-C5-C7-O8 -168°; C5-C7-O8-H18 -8°; C5-C7-C9-C10 111°; hydrogen bond O8-H···O6 1.99 Å | 0.075
3: C3-C4-C5-O6 -3°; C4-C5-C7-O8 17°; C5-C7-O8-H18 -119°; C5-C7-C9-C10 -64°; hydrogen bond O8-H···O11 1.95 Å | 0.078
4: C3-C4-C5-O6 9°; C4-C5-C7-O8 -168°; C5-C7-O8-H18 -7°; C5-C7-C9-C10 106°; hydrogen bond O8-H···O6 1.97 Å | 0.095

**O=C(Cc1ccccn1)n1ccnc1CC[C@H]1CCCCS1**

1: O1-C2-C3-C4 -6°; C2-C3-C4-C5 66°; O1-C2-N10-C11 178°; N13-C14-C15-C16 -100°; C14-C15-C16-C17 -172°; C16 on C17 axial | 0.000
2: O1-C2-C3-C4 96°; C2-C3-C4-C5 -65°; O1-C2-N10-C11 -13°; N13-C14-C15-C16 99°; C14-C15-C16-C17 -176°; C16 on C17 equatorial | 0.003
3: O1-C2-C3-C4 -114°; C2-C3-C4-C5 61°; O1-C2-N10-C11 -164°; N13-C14-C15-C16 -121°; C14-C15-C16-C17 70°; C16 on C17 axial | 0.084
4: O1-C2-C3-C4 12°; C2-C3-C4-C5 -82°; O1-C2-N10-C11 3°; N13-C14-C15-C16 -94°; C14-C15-C16-C17 -172°; C16 on C17 axial | 0.097
5: O1-C2-C3-C4 97°; C2-C3-C4-C5 -63°; O1-C2-N10-C11 -169°; N13-C14-C15-C16 -13°; C14-C15-C16-C17 -65° | 0.116